**Tautomeric equilibria (calculated, gas phase, 298.15 K, ±0.4 to 1 kcal/mol)**

| tautomer A | tautomer B | ΔH (A to B) (kcal/mol) | ΔG (A to B) (kcal/mol) |
| --- | --- | --- | --- |
| CC(=O)OCNC(=O)c1cccc(N)c1 | C=C(O)OCN=C(O)c1cccc(N)c1 | 41.2 | 41.7 |
| CC(=O)OCNC(=O)c1cccc(N)c1 | C=C(O)OCNC(=O)c1cccc(N)c1 | 28.2 | 28.8 |
| CC(=O)OCNC(=O)c1cccc(N)c1 | CC(=O)OCN=C(O)c1cccc(N)c1 | 12.7 | 13.4 |
| C#CC1C(NO)CCC1C(=O)O | C#CC1C(=C(O)O)CCC1NO | 23.5 | 22.9 |
| COC(=O)C1CCC=C1B(O)O | COC(O)=C1CCC=C1B(O)O | 25.5 | 24.4 |
| CC(=O)N1CCC(Oc2nnn(CO)n2)(N(C)C)C1(F)C(S)CO | C=C(O)N1CCC(Oc2nnn(CO)n2)(N(C)C)C1(F)C(S)CO | 26.5 | 26.0 |
| CSCCCNC(C)=O | C=C(O)NCCCSC | 26.3 | 26.3 |
| CSCCCNC(C)=O | CSCCCN=C(C)O | 12.6 | 13.1 |
| CCc1cccc(CCNC(C)=O)c1 | CCc1cccc(CCN=C(C)O)c1 | 12.0 | 13.1 |
| CCc1cccc(CCNC(C)=O)c1 | C=C(O)NCCc1cccc(CC)c1 | 24.7 | 25.6 |